Calculated acidities of COCC=CCCN (isolated molecules, 298.15 K, ±0.02 eV):

ion formed	atom	deprotonation enthalpy (eV)
COCC=CCC[NH-]	N	17.005